# Computed reaction energies (gas phase, 298.15 K, ±3 kJ/mol)

reaction,reaction enthalpy (kJ/mol)
Cc1nc([N+](=O)[O-])cs1 + O[N+](=O)[O-] -> Cc1nc([N+](=O)[O-])c([N+](=O)[O-])s1 + O,-64
Cc1nc([N+](=O)[O-])cs1 + ClCl -> O=[N+]([O-])c1csc(CCl)n1 + Cl,-103
Cc1nc([N+](=O)[O-])cs1 + ClCl -> Cc1nc([N+](=O)[O-])c(Cl)s1 + Cl,-85
Cc1nc([N+](=O)[O-])cs1 + 3 [H][H] -> Cc1nc(N)cs1 + 2 O,-478
Cc1nccs1 + O[N+](=O)[O-] -> Cc1nc([N+](=O)[O-])cs1 + O,-112
Cc1nccs1 + O[N+](=O)[O-] -> Cc1ncc([N+](=O)[O-])s1 + O,-102
Cc1nccs1 + ClCl -> ClCc1nccs1 + Cl,-105
Cc1nccs1 + ClCl -> Cc1ncc(Cl)s1 + Cl,-102
Clc1csc(Br)n1 + ClCl -> Clc1nc(Br)sc1Cl + Cl,-98
Clc1csc(Br)n1 + O[N+](=O)[O-] -> O=[N+]([O-])c1sc(Br)nc1Cl + O,-84
Clc1csc(Br)n1 + Cl -> Clc1csc(Cl)n1 + Br,5